Vibrations, computed (gas phase, harmonic)

**O=[N+]([O-])c1ccc(C[C@@H](O)[N+](=O)[O-])cc1, C8H8N2O5**

Vibrational wavenumbers, cm⁻¹: 29, 45, 51, 68, 89, 134, 187, 199, 263, 303, 351, 364, 392, 420, 447, 511, 529, 562, 626, 640, 672, 704, 752, 778, 829, 856, 870, 876, 897, 948, 989, 993, 1000, 1036, 1120, 1134, 1157, 1200, 1219, 1233, 1296, 1310, 1338, 1349, 1385, 1389, 1404, 1428, 1451, 1483, 1536, 1588, 1625, 1652, 1656, 3072, 3128, 3137, 3186, 3193, 3236, 3237, 3759
Zero-point energy: 4.545 eV
Entropy at 298.15 K (vibrations below 60 cm^-1 counted as 60): 486.1 J/(mol K)
Rotational constants (GHz): 1.360, 0.321, 0.297

**O=[N+]([O-])c1ccc(C[C@@H](O)c2cccs2)cc1, C12H11NO3S**

Vibrational wavenumbers, cm⁻¹: 20, 34, 39, 59, 64, 104, 162, 171, 232, 268, 292, 324, 360, 376, 408, 418, 471, 512, 529, 547, 602, 631, 642, 658, 670, 711, 718, 762, 767, 827, 848, 852, 866, 871, 880, 920, 945, 984, 997, 1027, 1036, 1060, 1080, 1099, 1116, 1134, 1147, 1198, 1222, 1235, 1257, 1268, 1330, 1338, 1347, 1355, 1386, 1395, 1414, 1448, 1482, 1496, 1536, 1580, 1584, 1650, 1655, 3003, 3057, 3112, 3182, 3185, 3206, 3225, 3233, 3234, 3253, 3829
Zero-point energy: 5.761 eV
Entropy at 298.15 K (vibrations below 60 cm^-1 counted as 60): 520.5 J/(mol K)
Rotational constants (GHz): 0.817, 0.239, 0.204

**O=[N+]([O-])c1ccc(C[C@@H](O)c2ccncc2)cc1, C13H12N2O3**

Vibrational wavenumbers, cm⁻¹: 23, 33, 42, 58, 82, 103, 153, 209, 218, 276, 299, 309, 351, 377, 384, 399, 419, 472, 527, 529, 577, 609, 641, 674, 680, 718, 759, 772, 778, 827, 850, 852, 870, 893, 894, 936, 979, 985, 987, 996, 1007, 1008, 1037, 1083, 1088, 1108, 1126, 1133, 1196, 1201, 1209, 1233, 1239, 1245, 1274, 1333, 1342, 1351, 1362, 1386, 1398, 1403, 1445, 1450, 1482, 1529, 1536, 1584, 1612, 1646, 1650, 1655, 3011, 3056, 3108, 3169, 3176, 3184, 3185, 3204, 3204, 3234, 3234, 3833
Zero-point energy: 6.354 eV
Entropy at 298.15 K (vibrations below 60 cm^-1 counted as 60): 520.1 J/(mol K)
Rotational constants (GHz): 0.723, 0.265, 0.223